## Isomers of C11H14N2 (computed, isolated molecules, 298.15 K, ±1 kJ/mol)

isomer: relative enthalpy (kJ/mol)
- C=CCN/C=C\c1ccc(N)cc1: 0
- C=CCN/C=C/c1ccc(N)cc1: 0